# Torsional profiles, computed (isolated molecules, the rest relaxed at each angle, atoms numbered as in the SMILES, hydrogens last, ±0.1 kcal/mol)

## N#CC(=S)Cc1ccncc1

| C3-C5-C6-C7 angle (degrees) | torsional energy (kcal/mol) |
| --- | --- |
| -150 | 1.0 |
| -120 | 0.4 |
| -90 | 0.0 |
| -60 | 0.4 |
| -30 | 1.1 |
| 0 | 1.8 |
| 30 | 1.1 |
| 60 | 0.4 |
| 90 | 0.0 |
| 120 | 0.4 |
| 150 | 1.0 |
| 180 | 1.7 |

## CB(C)Cc1ccc(Cl)cc1

| C1-B2-C4-C5 angle (degrees) | torsional energy (kcal/mol) |
| --- | --- |
| -150 | 0.4 |
| -120 | 0.7 |
| -90 | 0.4 |
| -60 | 0.7 |
| -30 | 0.5 |
| 0 | 0.0 |
| 30 | 0.5 |
| 60 | 0.7 |
| 90 | 0.4 |
| 120 | 0.7 |
| 150 | 0.4 |
| 180 | 0.0 |